Computed positions (Å), relaxed molecules. Atoms in the order of the SMILES, hydrogens last

**C=CO[C@H](/C=C/[C@@H]1CO1)C(F)F**

Bonds of each atom but hydrogen, with their lengths:
C1: C2 1.33, H13 1.08, H14 1.08
C2: C1 1.33, O3 1.36, H15 1.08
O3: C2 1.36, C4 1.41
C4: O3 1.41, C5 1.50, C10 1.52, H16 1.09
C5: C4 1.50, C6 1.34, H17 1.09
C6: C5 1.34, C7 1.48, H18 1.08
C7: C6 1.48, C8 1.46, O9 1.44, H19 1.09
C8: C7 1.46, O9 1.43, H20 1.08, H21 1.09
O9: C7 1.44, C8 1.43
C10: C4 1.52, F11 1.35, F12 1.36, H22 1.09
F11: C10 1.35
F12: C10 1.36

Double bonds: C1=C2, C5=C6

Angles: C1–C2–O3 128°, C2–O3–C4 117°, O3–C4–C5 114°, O3–C4–C10 104°, C5–C4–C10 111°, C4–C5–C6 123°, C5–C6–C7 122°, C6–C7–C8 120°, C6–C7–O9 115°, C8–C7–O9 59°, C7–C8–O9 60°, C7–O9–C8 61°, C4–C10–F11 110°, C4–C10–F12 110°, F11–C10–F12 107°

Positions:
C1 2.61 0.21 0.36
C2 1.95 -0.41 1.33
O3 0.83 -1.18 1.23
C4 0.39 -1.50 -0.07
C5 -0.47 -0.44 -0.70
C6 -0.84 0.68 -0.07
C7 -1.66 1.72 -0.72
C8 -1.52 3.12 -0.33
O9 -2.63 2.35 0.13
C10 -0.39 -2.79 0.10
F11 0.45 -3.79 0.45
F12 -0.96 -3.14 -1.08
H13 3.50 0.77 0.62
H14 2.31 0.19 -0.68
H15 2.25 -0.34 2.37
H16 1.24 -1.73 -0.72
H17 -0.79 -0.63 -1.72
H18 -0.53 0.87 0.95
H19 -2.02 1.50 -1.72
H20 -1.75 3.90 -1.04
H21 -0.80 3.38 0.44
H22 -1.17 -2.71 0.86

**COC(CO)(CC(=O)O)OC**

Bonds of each atom but hydrogen, with their lengths:
C1: O2 1.43, H12 1.08, H13 1.09, H14 1.09
O2: C1 1.43, C3 1.40
C3: O2 1.40, C4 1.52, C6 1.53, O10 1.41
C4: C3 1.52, O5 1.41, H15 1.09, H16 1.09
O5: C4 1.41, H17 0.96
C6: C3 1.53, C7 1.51, H18 1.09, H19 1.08
C7: C6 1.51, O8 1.21, O9 1.35
O8: C7 1.21
O9: C7 1.35, H20 0.97
O10: C3 1.41, C11 1.43
C11: O10 1.43, H21 1.09, H22 1.10, H23 1.08

Double bond: C7=O8

Angles: C1–O2–C3 115°, O2–C3–C4 105°, O2–C3–C6 113°, O2–C3–O10 112°, C4–C3–C6 112°, C4–C3–O10 111°, C6–C3–O10 103°, C3–C4–O5 111°, C3–C6–C7 112°, C6–C7–O8 126°, C6–C7–O9 112°, O8–C7–O9 122°, C3–O10–C11 115°

Positions:
C1 0.30 1.67 1.31
O2 -0.08 0.30 1.20
C3 0.09 -0.27 -0.07
C4 -0.31 -1.73 0.09
O5 -0.04 -2.46 -1.09
C6 -0.72 0.44 -1.16
C7 -2.15 0.66 -0.74
O8 -2.97 -0.20 -0.53
O9 -2.45 1.97 -0.63
O10 1.42 -0.16 -0.53
C11 2.40 -0.72 0.34
H12 -0.36 2.31 0.74
H13 1.33 1.82 0.98
H14 0.22 1.91 2.37
H15 0.22 -2.14 0.95
H16 -1.38 -1.80 0.28
H17 0.83 -2.20 -1.39
H18 -0.72 -0.21 -2.03
H19 -0.25 1.38 -1.41
H20 -3.38 2.01 -0.36
H21 2.38 -1.81 0.34
H22 2.26 -0.37 1.37
H23 3.36 -0.39 -0.03

**C[Si](C)(C)[SiH2]CCC(=O)O**

Bonds of each atom but hydrogen, with their lengths:
C1: Si2 1.87, H11 1.09, H12 1.08, H13 1.09
Si2: C1 1.87, C3 1.88, C4 1.87, Si5 2.34
C3: Si2 1.88, H14 1.09, H15 1.09, H16 1.09
C4: Si2 1.87, H17 1.08, H18 1.10, H19 1.09
Si5: Si2 2.34, C6 1.89, H20 1.49, H21 1.49
C6: Si5 1.89, C7 1.52, H22 1.09, H23 1.10
C7: C6 1.52, C8 1.50, H24 1.09, H25 1.10
C8: C7 1.50, O9 1.20, O10 1.35
O9: C8 1.20
O10: C8 1.35, H26 0.96

Double bond: C8=O9

Angles: C1–Si2–C3 109°, C1–Si2–C4 110°, C1–Si2–Si5 113°, C3–Si2–C4 109°, C3–Si2–Si5 105°, C4–Si2–Si5 110°, Si2–Si5–C6 119°, Si5–C6–C7 115°, C6–C7–C8 113°, C7–C8–O9 126°, C7–C8–O10 112°, O9–C8–O10 122°

Positions:
C1 0.50 -0.20 -2.11
Si2 1.36 0.17 -0.49
C3 2.83 1.29 -0.82
C4 1.96 -1.42 0.30
Si5 0.00 1.35 1.01
C6 -1.39 0.43 1.91
C7 -2.61 0.10 1.06
C8 -2.39 -1.05 0.12
O9 -1.44 -1.79 0.12
O10 -3.41 -1.19 -0.75
H11 1.23 -0.60 -2.82
H12 -0.29 -0.93 -1.99
H13 0.08 0.71 -2.55
H14 3.36 1.53 0.10
H15 2.51 2.22 -1.29
H16 3.53 0.80 -1.50
H17 2.48 -1.23 1.23
H18 2.65 -1.94 -0.38
H19 1.12 -2.09 0.50
H20 0.89 1.91 2.06
H21 -0.63 2.51 0.32
H22 -1.00 -0.48 2.36
H23 -1.70 1.08 2.74
H24 -3.46 -0.18 1.68
H25 -2.95 0.96 0.47
H26 -3.21 -1.96 -1.29

**C=CC(=O)CCC(=O)c1cccs1**

Bonds of each atom but hydrogen, with their lengths:
C1: C2 1.34, H14 1.08, H15 1.08
C2: C1 1.34, C3 1.48, H16 1.09
C3: C2 1.48, O4 1.22, C5 1.52
O4: C3 1.22
C5: C3 1.52, C6 1.51, H17 1.09, H18 1.09
C6: C5 1.51, C7 1.52, H19 1.10, H20 1.09
C7: C6 1.52, O8 1.22, C9 1.47
O8: C7 1.22
C9: C7 1.47, C10 1.37, S13 1.71
C10: C9 1.37, C11 1.42, H21 1.08
C11: C10 1.42, C12 1.37, H22 1.07
C12: C11 1.37, S13 1.70, H23 1.08
S13: C9 1.71, C12 1.70

Double bonds: C1=C2, C3=O4, C7=O8
Aromatic bonds: C9:C10, C9:S13, C10:C11, C11:C12, C12:S13

Angles: C1–C2–C3 121°, C2–C3–O4 123°, C2–C3–C5 116°, O4–C3–C5 121°, C3–C5–C6 112°, C5–C6–C7 111°, C6–C7–O8 122°, C6–C7–C9 117°, O8–C7–C9 121°, C7–C9–C10 129°, C7–C9–S13 119°, C10–C9–S13 112°, C9–C10–C11 112°, C10–C11–C12 112°, C11–C12–S13 112°, C9–S13–C12 91°

Positions:
C1 1.06 -3.74 -2.27
C2 1.21 -3.25 -1.03
C3 0.38 -2.12 -0.55
O4 -0.49 -1.61 -1.23
C5 0.66 -1.63 0.86
C6 -0.06 -0.34 1.16
C7 0.52 0.81 0.35
O8 1.59 0.71 -0.23
C9 -0.24 2.07 0.32
C10 -1.44 2.37 0.90
C11 -1.85 3.70 0.64
C12 -0.94 4.37 -0.14
S13 0.40 3.40 -0.55
H14 0.32 -3.30 -2.93
H15 1.66 -4.56 -2.63
H16 1.95 -3.66 -0.35
H17 1.74 -1.52 0.98
H18 0.35 -2.42 1.54
H19 0.04 -0.08 2.22
H20 -1.12 -0.43 0.94
H21 -2.01 1.67 1.49
H22 -2.76 4.14 1.00
H23 -1.00 5.39 -0.49

**CP(C)COC(=O)OCB(O)O**

Bonds of each atom but hydrogen, with their lengths:
C1: P2 1.84, H13 1.08, H14 1.08, H15 1.09
P2: C1 1.84, C3 1.84, C4 1.85
C3: P2 1.84, H16 1.10, H17 1.08, H18 1.09
C4: P2 1.85, O5 1.44, H19 1.09, H20 1.10
O5: C4 1.44, C6 1.33
C6: O5 1.33, O7 1.20, O8 1.33
O7: C6 1.20
O8: C6 1.33, C9 1.44
C9: O8 1.44, B10 1.58, H21 1.09, H22 1.09
B10: C9 1.58, O11 1.36, O12 1.36
O11: B10 1.36, H23 0.96
O12: B10 1.36, H24 0.96

Double bond: C6=O7

Angles: C1–P2–C3 100°, C1–P2–C4 98°, C3–P2–C4 96°, P2–C4–O5 107°, C4–O5–C6 114°, O5–C6–O7 126°, O5–C6–O8 108°, O7–C6–O8 126°, C6–O8–C9 115°, O8–C9–B10 107°, C9–B10–O11 122°, C9–B10–O12 118°, O11–B10–O12 120°

Positions:
C1 -0.22 2.30 -2.33
P2 -1.46 2.37 -0.97
C3 -1.18 4.09 -0.39
C4 -0.45 1.55 0.34
O5 -0.39 0.15 0.02
C6 0.23 -0.59 0.93
O7 0.71 -0.20 1.96
O8 0.23 -1.85 0.50
C9 0.86 -2.80 1.38
B10 0.74 -4.22 0.70
O11 0.13 -4.39 -0.50
O12 1.28 -5.29 1.35
H13 -0.09 1.27 -2.63
H14 -0.59 2.86 -3.18
H15 0.74 2.71 -2.02
H16 -0.12 4.30 -0.21
H17 -1.55 4.78 -1.14
H18 -1.73 4.27 0.53
H19 0.56 1.96 0.40
H20 -0.93 1.68 1.32
H21 1.90 -2.51 1.54
H22 0.37 -2.77 2.35
H23 -0.21 -3.56 -0.84
H24 1.16 -6.11 0.87

**C=CC[SiH2]CCCO**

Bonds of each atom but hydrogen, with their lengths:
C1: C2 1.34, H9 1.07, H10 1.09
C2: C1 1.34, C3 1.49, H11 1.08
C3: C2 1.49, Si4 1.89, H12 1.09, H13 1.10
Si4: C3 1.89, C5 1.87, H14 1.48, H15 1.48
C5: Si4 1.87, C6 1.53, H16 1.10, H17 1.10
C6: C5 1.53, C7 1.52, H18 1.10, H19 1.09
C7: C6 1.52, O8 1.42, H20 1.09, H21 1.09
O8: C7 1.42, H22 0.96

Double bond: C1=C2

Angles: C1–C2–C3 125°, C2–C3–Si4 113°, C3–Si4–C5 115°, Si4–C5–C6 118°, C5–C6–C7 114°, C6–C7–O8 113°

Positions:
C1 -1.47 -0.99 1.97
C2 -0.46 -0.12 2.13
C3 -0.35 1.19 1.43
Si4 1.21 1.34 0.38
C5 1.50 -0.08 -0.80
C6 0.62 -0.16 -2.05
C7 -0.83 -0.51 -1.76
O8 -0.97 -1.78 -1.14
H9 -2.30 -0.78 1.32
H10 -1.48 -1.94 2.50
H11 0.34 -0.38 2.80
H12 -1.24 1.38 0.83
H13 -0.29 2.00 2.17
H14 2.35 1.39 1.32
H15 1.15 2.61 -0.37
H16 2.55 0.01 -1.11
H17 1.45 -1.03 -0.25
H18 1.02 -0.92 -2.73
H19 0.65 0.79 -2.59
H20 -1.30 0.26 -1.15
H21 -1.38 -0.57 -2.70
H22 -0.77 -1.68 -0.21

**CC(C)(C)CC(=O)OP(=O)(O)O**

Bonds of each atom but hydrogen, with their lengths:
C1: C2 1.52, H13 1.09, H14 1.09, H15 1.09
C2: C1 1.52, C3 1.53, C4 1.53, C5 1.54
C3: C2 1.53, H16 1.09, H17 1.08, H18 1.09
C4: C2 1.53, H19 1.09, H20 1.09, H21 1.09
C5: C2 1.54, C6 1.50, H22 1.09, H23 1.09
C6: C5 1.50, O7 1.20, O8 1.35
O7: C6 1.20
O8: C6 1.35, P9 1.63
P9: O8 1.63, O10 1.44, O11 1.58, O12 1.55
O10: P9 1.44
O11: P9 1.58, H24 0.96
O12: P9 1.55, H25 0.98

Double bonds: C6=O7, P9=O10

Angles: C1–C2–C3 110°, C1–C2–C4 109°, C1–C2–C5 111°, C3–C2–C4 109°, C3–C2–C5 111°, C4–C2–C5 107°, C2–C5–C6 113°, C5–C6–O7 125°, C5–C6–O8 112°, O7–C6–O8 123°, C6–O8–P9 124°, O8–P9–O10 111°, O8–P9–O11 102°, O8–P9–O12 105°, O10–P9–O11 115°, O10–P9–O12 117°, O11–P9–O12 105°

Positions:
C1 1.35 1.71 0.62
C2 0.55 1.22 -0.58
C3 1.30 0.08 -1.27
C4 0.37 2.37 -1.57
C5 -0.86 0.77 -0.15
C6 -0.84 -0.41 0.78
O7 -0.70 -0.35 1.97
O8 -0.97 -1.58 0.11
P9 -1.03 -3.04 0.84
O10 -0.79 -4.10 -0.11
O11 -2.47 -3.03 1.50
O12 -0.05 -2.93 2.03
H13 1.50 0.92 1.36
H14 0.85 2.54 1.12
H15 2.33 2.05 0.30
H16 1.50 -0.74 -0.58
H17 2.25 0.43 -1.65
H18 0.72 -0.33 -2.10
H19 -0.18 3.19 -1.11
H20 -0.19 2.04 -2.45
H21 1.34 2.75 -1.90
H22 -1.35 1.59 0.38
H23 -1.44 0.51 -1.03
H24 -3.07 -3.60 1.02
H25 -0.14 -2.06 2.47

**CC#C[C@H]1CC[C@@H](C(N)=O)C1=O**

Bonds of each atom but hydrogen, with their lengths:
C1: C2 1.46, H13 1.09, H14 1.09, H15 1.08
C2: C1 1.46, C3 1.21
C3: C2 1.21, C4 1.45
C4: C3 1.45, C5 1.53, C11 1.53, H16 1.10
C5: C4 1.53, C6 1.53, H17 1.09, H18 1.09
C6: C5 1.53, C7 1.53, H19 1.08, H20 1.09
C7: C6 1.53, C8 1.53, C11 1.52, H21 1.09
C8: C7 1.53, N9 1.36, O10 1.21
N9: C8 1.36, H22 1.00, H23 1.00
O10: C8 1.21
C11: C4 1.53, C7 1.52, O12 1.21
O12: C11 1.21

Double bonds: C8=O10, C11=O12
Triple bond: C2#C3

Angles: C1–C2–C3 179°, C2–C3–C4 179°, C3–C4–C5 117°, C3–C4–C11 114°, C5–C4–C11 103°, C4–C5–C6 103°, C5–C6–C7 104°, C6–C7–C8 113°, C6–C7–C11 105°, C8–C7–C11 111°, C7–C8–N9 114°, C7–C8–O10 122°, N9–C8–O10 124°, C4–C11–C7 109°, C4–C11–O12 126°, C7–C11–O12 125°

Positions:
C1 1.17 -4.01 -0.99
C2 0.43 -2.76 -0.82
C3 -0.18 -1.72 -0.69
C4 -0.88 -0.46 -0.52
C5 -1.40 -0.15 0.89
C6 -1.65 1.36 0.85
C7 -0.46 1.91 0.07
C8 0.70 2.33 0.98
N9 1.83 2.68 0.30
O10 0.59 2.39 2.18
C11 -0.04 0.77 -0.85
O12 0.84 0.83 -1.68
H13 0.67 -4.65 -1.72
H14 1.23 -4.55 -0.05
H15 2.18 -3.81 -1.33
H16 -1.73 -0.42 -1.21
H17 -0.62 -0.38 1.62
H18 -2.28 -0.73 1.15
H19 -1.70 1.80 1.84
H20 -2.58 1.57 0.32
H21 -0.70 2.78 -0.55
H22 1.93 2.38 -0.65
H23 2.65 2.85 0.85